Computed electron affinities of radicals (gas phase, 298.15 K, ±0.6 kcal/mol):

radical: anion; electron affinity (kcal/mol)
CC(C)C1CCCCC1C(C)C1=N[N]N=C1: CC(C)C1CCCCC1C(C)c1cn[n-]n1; 78.3